**Geometry (calculated, gas phase, Å, at the energy minimum)**

C=CCC[C@@H](O)[C@@H](O)SC, C7H14O2S

24
C=CCC[C@@H](O)[C@@H](O)SC
C -0.425 0.152 0.447
H 0.207 -0.291 1.228
H 1.538 1.663 -0.795
H -2.422 -0.107 -0.286
C 1.625 0.590 -0.959
C 2.673 1.269 -3.129
H 2.500 2.316 -2.918
H -0.398 0.378 -1.673
H 3.156 1.022 -4.064
H 2.491 -0.717 -2.510
H -1.350 -1.886 2.974
H -2.441 -2.339 0.360
H 2.233 0.186 -0.143
S -2.703 -0.139 2.030
H -1.184 1.668 1.378
H 0.317 -1.125 -1.090
O -0.565 1.545 0.649
H -0.689 -0.281 3.374
H -2.141 -0.873 4.197
C 0.241 -0.054 -0.899
C 2.306 0.324 -2.264
C -1.790 -0.526 0.503
C -1.597 -0.867 3.256
O -1.584 -1.907 0.336

Rotational constants (GHz): 2.745, 0.454, 0.429

COC(=O)[C@@]1(C(=O)c2ncon2)CCN(C(C)(C)C)[C@H](C)C1, C15H23N3O4

45
COC(=O)[C@@]1(C(=O)c2ncon2)CCN(C(C)(C)C)[C@H](C)C1
H -1.135 4.543 -0.972
C -1.681 2.580 -0.251
H -1.319 -1.074 1.251
C 0.487 -5.014 -0.883
H -0.889 1.130 1.888
H -1.124 3.272 1.750
H 0.248 3.602 -0.413
N 3.982 -1.380 0.587
C 0.186 -1.405 -0.194
N 2.279 -2.470 1.592
H -2.509 4.082 1.033
H -1.282 0.976 -2.223
H -2.689 2.443 1.663
C 1.682 -1.227 -0.450
C -0.112 -2.898 -0.097
H 5.404 -2.058 2.022
H 1.607 1.338 0.136
H 0.619 -5.403 0.123
C 4.404 -2.012 1.627
C -0.307 -0.709 1.082
C -0.703 3.543 -0.940
O -1.000 -3.389 0.546
H -3.708 1.904 -0.557
C 2.642 -1.697 0.605
H -2.845 2.208 -2.067
H -1.641 -1.224 -1.287
O 0.710 -3.599 -0.894
H 0.294 -1.013 1.938
O 3.462 -2.693 2.288
H 0.980 2.516 1.278
H -0.195 -1.233 -2.317
H 1.225 -5.430 -1.559
C 1.044 1.451 1.061
O 2.133 -0.738 -1.456
H -0.520 -5.238 -1.225
C -2.989 2.558 -1.046
H -3.407 3.564 -1.103
H 1.620 0.989 1.865
H 0.363 1.040 -1.622
C -0.642 0.663 -1.401
C -0.354 0.818 0.992
H -0.503 3.238 -1.967
N -1.188 1.186 -0.155
C -0.617 -0.859 -1.385
C -2.012 3.118 1.139

Rotational constants (GHz): 0.485, 0.197, 0.166

O=C(O)CN[C@@H](C(=O)O)C(F)(F)F, C5H6F3NO4

19
O=C(O)CN[C@@H](C(=O)O)C(F)(F)F
H -1.676 1.400 0.251
O -2.234 -1.096 -1.628
H 1.262 -2.240 1.692
C 1.014 0.591 0.202
C 2.257 0.694 -0.673
F 3.357 0.790 0.078
O 1.101 -1.674 0.925
H -1.367 -0.135 1.056
C -1.379 0.366 0.076
C 1.246 -0.405 1.342
H -0.028 -0.595 -1.086
H 0.896 1.564 0.677
H -4.298 -0.524 -0.819
O -3.674 -0.012 -0.289
C -2.445 -0.327 -0.730
F 2.202 1.767 -1.454
F 2.394 -0.377 -1.458
N -0.121 0.307 -0.635
O 1.492 -0.094 2.474

Rotational constants (GHz): 1.229, 0.469, 0.404

CO[C@@H]1C[C@H](C(C)=O)C[C@H](N(C)C)C1, C11H21NO2

35
CO[C@@H]1C[C@H](C(C)=O)C[C@H](N(C)C)C1
H -1.136 0.720 -2.437
C 1.019 0.660 0.286
H 2.221 -2.100 2.962
C -3.053 -2.281 -1.065
H 0.152 -1.922 -0.138
H -3.507 -2.883 -1.846
C 0.104 -0.192 1.168
C -0.515 0.259 -1.669
H 0.141 0.772 3.606
C -0.585 -1.260 0.324
H 0.213 -0.382 -2.174
H -0.681 0.463 1.564
H 2.773 -0.970 1.719
H 1.384 -0.295 4.264
O -1.988 -1.571 -1.658
H -1.218 -1.864 0.974
C 1.041 0.210 3.361
C -1.394 -0.619 -0.796
H 1.703 -2.320 1.295
H 1.525 1.429 0.871
H 1.084 3.729 -3.186
H 1.824 0.919 3.057
H -2.712 -2.940 -0.264
H -0.532 1.983 -0.401
H 0.151 2.294 -3.637
C 0.222 1.313 -0.835
H -0.514 3.409 -2.454
O 2.302 2.219 -1.585
N 0.736 -0.784 2.348
C 1.100 2.173 -1.727
H -3.803 -1.594 -0.660
H 1.801 0.039 -0.158
C 1.920 -1.575 2.057
H -2.188 0.001 -0.352
C 0.411 2.962 -2.815

Rotational constants (GHz): 0.638, 0.559, 0.328

CC/N=C/CC(N)=O, C5H10N2O

18
CC/N=C/CC(N)=O
H 0.926 0.213 2.768
H 0.331 -1.713 -1.019
C -0.712 1.602 -1.893
H 0.556 0.102 -2.656
H -1.111 -0.353 -2.573
H -0.778 -1.456 2.051
C 0.122 -1.297 1.457
H 1.447 -1.433 3.151
H -1.290 3.030 -0.593
C -0.316 0.135 -2.001
N -1.071 2.055 -0.676
C 1.226 -0.742 2.340
N -0.209 -0.343 0.411
C -0.039 -0.706 -0.792
H 2.136 -0.586 1.763
H -0.912 1.468 0.132
O -0.725 2.286 -2.901
H 0.419 -2.262 1.031

Rotational constants (GHz): 5.103, 0.937, 0.844

CC/N=C\CC(N)=O, C5H10N2O

18
CC/N=C\CC(N)=O
C 0.353 -0.808 -1.864
H -1.709 -0.570 -2.215
H -1.321 -1.443 -0.751
H -1.725 1.534 -1.104
C -1.061 -0.565 -1.339
O 0.618 -1.813 -2.491
C -1.270 0.708 -0.562
C -0.344 -0.101 1.458
H 0.032 -0.943 0.871
H 1.056 0.943 -1.017
H 1.212 -0.260 2.941
N 1.266 0.161 -1.607
N -0.961 0.943 0.650
H 1.574 0.877 1.644
H 2.209 0.007 -1.913
C 0.781 0.495 2.286
H -1.120 -0.484 2.123
H 0.409 1.319 2.891

Rotational constants (GHz): 3.386, 1.250, 1.091